## Effects of one substituent (computed, gas phase, 298.15 K, from a machine-learned potential, ±2 kJ/mol)

### Bond dissociation enthalpy

substituent: molecule | product | bond dissociation enthalpy (kJ/mol)
acetamido: C#Cc1ccc2c(NC(C)=O)c[nH]c2c1 | C#Cc1c[c]c2c(NC(C)=O)c[nH]c2c1 + [H] | 471
phenyl: C#Cc1ccc2c(-c3ccccc3)c[nH]c2c1 | C#Cc1c[c]c2c(-c3ccccc3)c[nH]c2c1 + [H] | 472
aminomethyl: C#Cc1ccc2c(CN)c[nH]c2c1 | C#Cc1c[c]c2c(CN)c[nH]c2c1 + [H] | 472
isopropyl: C#Cc1ccc2c(C(C)C)c[nH]c2c1 | C#Cc1c[c]c2c(C(C)C)c[nH]c2c1 + [H] | 472
amino: C#Cc1ccc2c(N)c[nH]c2c1 | C#Cc1c[c]c2c(N)c[nH]c2c1 + [H] | 473
benzyl: C#Cc1ccc2c(Cc3ccccc3)c[nH]c2c1 | C#Cc1c[c]c2c(Cc3ccccc3)c[nH]c2c1 + [H] | 473
methyl: C#Cc1ccc2c(C)c[nH]c2c1 | C#Cc1c[c]c2c(C)c[nH]c2c1 + [H] | 474
H: C#Cc1ccc2cc[nH]c2c1 | C#Cc1c[c]c2cc[nH]c2c1 + [H] | 474
acetyl: C#Cc1ccc2c(C(C)=O)c[nH]c2c1 | C#Cc1c[c]c2c(C(C)=O)c[nH]c2c1 + [H] | 475
hydroxymethyl: C#Cc1ccc2c(CO)c[nH]c2c1 | C#Cc1c[c]c2c(CO)c[nH]c2c1 + [H] | 476
methylthio: C#Cc1ccc2c(SC)c[nH]c2c1 | C#Cc1c[c]c2c(SC)c[nH]c2c1 + [H] | 477
acetoxy: C#Cc1ccc2c(OC(C)=O)c[nH]c2c1 | C#Cc1c[c]c2c(OC(C)=O)c[nH]c2c1 + [H] | 477
methoxy: C#Cc1ccc2c(OC)c[nH]c2c1 | C#Cc1c[c]c2c(OC)c[nH]c2c1 + [H] | 478
fluoro: C#Cc1ccc2c(F)c[nH]c2c1 | C#Cc1c[c]c2c(F)c[nH]c2c1 + [H] | 478
trifluoromethyl: C#Cc1ccc2c(C(F)(F)F)c[nH]c2c1 | C#Cc1c[c]c2c(C(F)(F)F)c[nH]c2c1 + [H] | 478
chloro: C#Cc1ccc2c(Cl)c[nH]c2c1 | C#Cc1c[c]c2c(Cl)c[nH]c2c1 + [H] | 479
bromo: C#Cc1ccc2c(Br)c[nH]c2c1 | C#Cc1c[c]c2c(Br)c[nH]c2c1 + [H] | 479
formyl: C#Cc1ccc2c(C=O)c[nH]c2c1 | C#Cc1c[c]c2c(C=O)c[nH]c2c1 + [H] | 480
methylsulfonyl: C#Cc1ccc2c(S(C)(=O)=O)c[nH]c2c1 | C#Cc1c[c]c2c(S(C)(=O)=O)c[nH]c2c1 + [H] | 480
nitro: C#Cc1ccc2c([N+](=O)[O-])c[nH]c2c1 | C#Cc1c[c]c2c([N+](=O)[O-])c[nH]c2c1 + [H] | 482

### Deprotonation enthalpy

substituent: molecule | product | deprotonation enthalpy (kJ/mol)
hydroxymethyl: CC(N)(C#N)CCO | CC([NH-])(C#N)CCO | 1521
hydroxy: CC(N)(C#N)CO | CC([NH-])(C#N)CO | 1529
chloro: CC(N)(C#N)CCl | CC([NH-])(C#N)CCl | 1536
4-pyridyl: CC(N)(C#N)Cc1ccncc1 | CC([NH-])(C#N)Cc1ccncc1 | 1548
phenoxy: CC(N)(C#N)COc1ccccc1 | CC([NH-])(C#N)COc1ccccc1 | 1553
aminomethyl: CC(N)(C#N)CCN | CC([NH-])(C#N)CCN | 1560
amino: CC(N)(C#N)CN | CC([NH-])(C#N)CN | 1567
isopropyl: CC(C)CC(C)(N)C#N | CC(C)CC(C)([NH-])C#N | 1569
vinyl: C=CCC(C)(N)C#N | C=CCC(C)([NH-])C#N | 1574
H: CC(C)(N)C#N | CC(C)([NH-])C#N | 1583

### Proton affinity

substituent: molecule | product | proton affinity (kJ/mol)
nitro: NC(C(=O)OCC1CC1)[N+](=O)[O-] | [NH3+]C(C(=O)OCC1CC1)[N+](=O)[O-] | 850
fluoro: NC(F)C(=O)OCC1CC1 | [NH3+]C(F)C(=O)OCC1CC1 | 859
cyano: N#CC(N)C(=O)OCC1CC1 | N#CC([NH3+])C(=O)OCC1CC1 | 861
chloro: NC(Cl)C(=O)OCC1CC1 | [NH3+]C(Cl)C(=O)OCC1CC1 | 868
methylsulfonyl: CS(=O)(=O)C(N)C(=O)OCC1CC1 | CS(=O)(=O)C([NH3+])C(=O)OCC1CC1 | 889
methoxy: COC(N)C(=O)OCC1CC1 | COC([NH3+])C(=O)OCC1CC1 | 911
acetoxy: CC(=O)OC(N)C(=O)OCC1CC1 | CC(=O)OC([NH3+])C(=O)OCC1CC1 | 911
carboxy: NC(C(=O)O)C(=O)OCC1CC1 | [NH3+]C(C(=O)O)C(=O)OCC1CC1 | 914
methylthio: CSC(N)C(=O)OCC1CC1 | CSC([NH3+])C(=O)OCC1CC1 | 914
vinyl: C=CC(N)C(=O)OCC1CC1 | C=CC([NH3+])C(=O)OCC1CC1 | 924
methyl: CC(N)C(=O)OCC1CC1 | CC([NH3+])C(=O)OCC1CC1 | 927
amino: NC(N)C(=O)OCC1CC1 | NC([NH3+])C(=O)OCC1CC1 | 931
methoxycarbonyl: COC(=O)C(N)C(=O)OCC1CC1 | COC(=O)C([NH3+])C(=O)OCC1CC1 | 933
acetamido: CC(=O)NC(N)C(=O)OCC1CC1 | CC(=O)NC([NH3+])C(=O)OCC1CC1 | 937
acetyl: CC(=O)C(N)C(=O)OCC1CC1 | CC(=O)C([NH3+])C(=O)OCC1CC1 | 938
dimethylamino: CN(C)C(N)C(=O)OCC1CC1 | CN(C)C([NH3+])C(=O)OCC1CC1 | 939
isopropyl: CC(C)C(N)C(=O)OCC1CC1 | CC(C)C([NH3+])C(=O)OCC1CC1 | 939
phenyl: NC(C(=O)OCC1CC1)c1ccccc1 | [NH3+]C(C(=O)OCC1CC1)c1ccccc1 | 941
tert-butyl: CC(C)(C)C(N)C(=O)OCC1CC1 | CC(C)(C)C([NH3+])C(=O)OCC1CC1 | 941
aminomethyl: NCC(N)C(=O)OCC1CC1 | NCC([NH3+])C(=O)OCC1CC1 | 959